Conformers, computed (isolated molecules, atoms numbered as in the SMILES, hydrogens last, from a machine-learned potential, ±0.1 kcal/mol)

**C=C(CO/C=C\CN)c1cccs1**

conformer,shape,relative energy (kcal/mol)
1,C1-C2-C3-O4 -126°; C2-C3-O4-C5 62°; C3-O4-C5-C6 -138°; C5-C6-C7-N8 118°; C6-C7-N8-H22 -66°,0.00
2,C1-C2-C3-O4 6°; C2-C3-O4-C5 77°; C3-O4-C5-C6 -169°; C5-C6-C7-N8 130°; C6-C7-N8-H22 -65°,2.43
3,C1-C2-C3-O4 114°; C2-C3-O4-C5 103°; C3-O4-C5-C6 -144°; C5-C6-C7-N8 113°; C6-C7-N8-H22 -56°,2.75
4,C1-C2-C3-O4 123°; C2-C3-O4-C5 167°; C3-O4-C5-C6 -149°; C5-C6-C7-N8 127°; C6-C7-N8-H22 -65°,3.02

**C=C(CO/C=C/CO)C1CCC1**

conformer,shape,relative energy (kcal/mol)
1,C1-C2-C3-O4 -123°; C2-C3-O4-C5 -177°; C3-O4-C5-C6 0°; C5-C6-C7-O8 116°; C6-C7-O8-H21 -51°,0.00
2,C1-C2-C3-O4 10°; C2-C3-O4-C5 80°; C3-O4-C5-C6 -3°; C5-C6-C7-O8 116°; C6-C7-O8-H21 -48°,0.36
3,C1-C2-C3-O4 -129°; C2-C3-O4-C5 66°; C3-O4-C5-C6 -178°; C5-C6-C7-O8 115°; C6-C7-O8-H21 -49°,0.75
4,C1-C2-C3-O4 -127°; C2-C3-O4-C5 -178°; C3-O4-C5-C6 -2°; C5-C6-C7-O8 10°; C6-C7-O8-H21 64°,1.20
5,C1-C2-C3-O4 127°; C2-C3-O4-C5 177°; C3-O4-C5-C6 1°; C5-C6-C7-O8 2°; C6-C7-O8-H21 -177°,1.61

**C=C(CO/C=C/CO)[C@@H]1CO1**

conformer,shape,relative energy (kcal/mol)
1,C1-C2-C3-O4 124°; C2-C3-O4-C5 179°; C3-O4-C5-C6 0°; C5-C6-C7-O8 -116°; C6-C7-O8-H20 52°,0.00
2,C1-C2-C3-O4 -138°; C2-C3-O4-C5 76°; C3-O4-C5-C6 -1°; C5-C6-C7-O8 118°; C6-C7-O8-H20 -53°,0.10
3,C1-C2-C3-O4 -142°; C2-C3-O4-C5 70°; C3-O4-C5-C6 3°; C5-C6-C7-O8 107°; C6-C7-O8-H20 63°,0.86
4,C1-C2-C3-O4 -128°; C2-C3-O4-C5 68°; C3-O4-C5-C6 -166°; C5-C6-C7-O8 115°; C6-C7-O8-H20 -50°,0.92
5,C1-C2-C3-O4 -125°; C2-C3-O4-C5 -178°; C3-O4-C5-C6 0°; C5-C6-C7-O8 116°; C6-C7-O8-H20 170°,1.01